Calculated vibrations (gas phase, harmonic)

**C#Cc1nnn(P(C)C)c1O[C@H]1CCC[C@H](F)C1, C12H17FN3OP**

Frequencies (harmonic, cm-1): 17, 29, 34, 54, 77, 112, 127, 147, 157, 193, 198, 207, 227, 244, 278, 289, 312, 338, 352, 383, 406, 427, 467, 474, 492, 524, 551, 596, 649, 681, 692, 697, 703, 727, 730, 780, 805, 838, 857, 877, 887, 909, 915, 927, 980, 986, 990, 1050, 1056, 1071, 1085, 1092, 1120, 1153, 1177, 1219, 1231, 1266, 1290, 1294, 1318, 1332, 1334, 1341, 1348, 1365, 1381, 1389, 1401, 1418, 1424, 1456, 1469, 1469, 1481, 1481, 1485, 1489, 1496, 1510, 1610, 2176, 3032, 3038, 3038, 3038, 3042, 3055, 3071, 3092, 3094, 3096, 3102, 3116, 3127, 3129, 3142, 3144, 3461
Zero-point energy: 738 kJ/mol
Entropy at 298.15 K (vibrations below 60 cm^-1 counted as 60): 577.4 J/(mol K)
Rotational constants (GHz): 0.467, 0.309, 0.219

**CC#CCC(=S)c1ccc(C#N)cc1, C12H9NS**

Frequencies (harmonic, cm-1): 23, 27, 48, 55, 85, 122, 181, 194, 226, 251, 298, 366, 373, 406, 407, 420, 475, 536, 551, 575, 650, 657, 736, 775, 796, 846, 861, 902, 978, 999, 1024, 1041, 1057, 1058, 1131, 1163, 1181, 1201, 1214, 1228, 1297, 1311, 1334, 1358, 1420, 1438, 1476, 1491, 1493, 1540, 1601, 1651, 2280, 2320, 3029, 3051, 3116, 3125, 3128, 3202, 3205, 3215, 3222
Zero-point energy: 451 kJ/mol
Entropy at 298.15 K (vibrations below 60 cm^-1 counted as 60): 497.0 J/(mol K)
Rotational constants (GHz): 0.792, 0.382, 0.281

**C[C@H](CCC#N)OC(=O)CB(O)O, C7H12BNO4**

Frequencies (harmonic, cm-1): 17, 30, 45, 84, 104, 108, 138, 188, 224, 240, 255, 311, 352, 366, 393, 423, 441, 470, 515, 587, 595, 629, 748, 762, 789, 820, 843, 882, 903, 945, 973, 996, 1036, 1046, 1111, 1114, 1139, 1153, 1173, 1187, 1232, 1280, 1331, 1350, 1365, 1391, 1399, 1416, 1423, 1448, 1465, 1481, 1485, 1498, 1512, 1756, 2297, 3038, 3047, 3056, 3075, 3084, 3108, 3124, 3127, 3134, 3148, 3713, 3854
Zero-point energy: 525 kJ/mol
Entropy at 298.15 K (vibrations below 60 cm^-1 counted as 60): 499.0 J/(mol K)
Rotational constants (GHz): 1.113, 0.417, 0.363